Bonds broken and formed, computed (gas phase, 298.15 K, bond dissociation enthalpies in kcal/mol, ±0.5 kcal/mol)

CN1CCN(Cl)CC1 + chloromethane, CCl -> CCN1CCN(Cl)CC1 + hydrogen chloride, Cl: ΔH -8.2 kcal/mol
  broken: C-H in CN1CCN(Cl)CC1 94.2, C-Cl in chloromethane, CCl 83.6
  formed: C-C in CCN1CCN(Cl)CC1 83.0, H-Cl in hydrogen chloride, Cl 103.0